Acidities of OB(O)c1cnsc1 (calculated, isolated molecules, 298.15 K, machine-learned potential, ±0.5 kcal/mol)

ion formed: atom, deprotonation enthalpy (kcal/mol)
[O-]B(O)c1cnsc1: O, 345.5